Conformers of CCC[P@@H]CC(C)=O, calculated (gas phase, atoms numbered as in the SMILES, hydrogens last, from a machine-learned potential, ±0.4 kJ/mol):

| conformer | shape | ΔE (kJ/mol) |
| --- | --- | --- |
| 1 | C1-C2-C3-P4 176°; C2-C3-P4-C5 72°; C3-P4-C5-C6 49°; P4-C5-C6-C7 90° | 0.00 |
| 2 | C1-C2-C3-P4 60°; C2-C3-P4-C5 71°; C3-P4-C5-C6 48°; P4-C5-C6-C7 89° | 3.41 |
| 3 | C1-C2-C3-P4 -63°; C2-C3-P4-C5 94°; C3-P4-C5-C6 48°; P4-C5-C6-C7 89° | 3.80 |
| 4 | C1-C2-C3-P4 66°; C2-C3-P4-C5 -180°; C3-P4-C5-C6 54°; P4-C5-C6-C7 89° | 4.07 |
| 5 | C1-C2-C3-P4 -70°; C2-C3-P4-C5 -172°; C3-P4-C5-C6 52°; P4-C5-C6-C7 89° | 5.41 |